Computed conformers (gas phase, atoms numbered as in the SMILES, hydrogens last, ±0.1 kcal/mol):

C=C(C)C[C@@](N)(C#N)c1ccc(Cl)cc1

| conformer | shape | energy above the lowest (kcal/mol) |
| --- | --- | --- |
| 1 | C1-C2-C4-C5 86°; C2-C4-C5-N6 175°; C4-C5-N6-H23 59°; C4-C5-C9-C10 78° | 0.00 |
| 2 | C1-C2-C4-C5 -81°; C2-C4-C5-N6 -52°; C4-C5-N6-H23 -180°; C4-C5-C9-C10 82° | 0.69 |
| 3 | C1-C2-C4-C5 100°; C2-C4-C5-N6 66°; C4-C5-N6-H23 176°; C4-C5-C9-C10 92° | 1.33 |
| 4 | C1-C2-C4-C5 -17°; C2-C4-C5-N6 -59°; C4-C5-N6-H23 176°; C4-C5-C9-C10 85° | 1.45 |
| 5 | C1-C2-C4-C5 -110°; C2-C4-C5-N6 53°; C4-C5-N6-H23 163°; C4-C5-C9-C10 -66° | 2.54 |

CNc1ccc([C@@](C)(COc2ccon2)CC(N)=O)o1

| conformer | shape | energy above the lowest (kcal/mol) |
| --- | --- | --- |
| 1 | C1-N2-C3-C4 -11°; C5-C6-C7-C8 -1°; C6-C7-C9-O10 177°; C7-C9-O10-C11 -178°; C9-O10-C11-C12 180° | 0.00 |
| 2 | C1-N2-C3-C4 -12°; C5-C6-C7-C8 -13°; C6-C7-C9-O10 -66°; C7-C9-O10-C11 97°; C9-O10-C11-C12 -174° | 2.03 |
| 3 | C1-N2-C3-C4 -14°; C5-C6-C7-C8 -128°; C6-C7-C9-O10 -71°; C7-C9-O10-C11 138°; C9-O10-C11-C12 177° | 2.74 |
| 4 | C1-N2-C3-C4 134°; C5-C6-C7-C8 -119°; C6-C7-C9-O10 68°; C7-C9-O10-C11 -175°; C9-O10-C11-C12 178° | 2.90 |
| 5 | C1-N2-C3-C4 12°; C5-C6-C7-C8 -125°; C6-C7-C9-O10 -67°; C7-C9-O10-C11 175°; C9-O10-C11-C12 179° | 3.28 |